**Geometry and vibrations, calculated (gas phase, Å, at the energy minimum)**

**O=C1[C@H](S)CC[C@@H]1c1ccccc1, C11H12OS**

Frequencies (harmonic, cm-1): 32, 47, 88, 127, 180, 211, 263, 285, 302, 320, 411, 453, 496, 544, 604, 622, 628, 648, 711, 725, 765, 821, 860, 872, 882, 902, 930, 953, 982, 990, 1007, 1019, 1050, 1058, 1082, 1102, 1148, 1162, 1173, 1199, 1203, 1209, 1244, 1276, 1296, 1308, 1336, 1346, 1355, 1378, 1488, 1495, 1506, 1535, 1633, 1655, 1797, 2696, 3018, 3049, 3067, 3108, 3117, 3124, 3164, 3172, 3186, 3196, 3207
Zero-point energy: 127.0 kcal/mol
Entropy at 298.15 K (vibrations below 60 cm^-1 counted as 60): 446.0 J/(mol K)
Rotational constants (GHz): 1.442, 0.442, 0.411

25
C11H12OS
O -1.00 2.27 -0.46
C -1.22 1.29 0.21
C -1.88 1.30 1.59
S -0.59 1.80 2.77
C -2.24 -0.16 1.84
C -1.15 -0.96 1.10
C -0.91 -0.16 -0.19
C 0.43 -0.34 -0.83
C 0.55 -0.93 -2.09
C 1.80 -1.12 -2.67
C 2.95 -0.72 -2.00
C 2.84 -0.12 -0.74
C 1.59 0.06 -0.16
H -2.71 1.99 1.63
H -0.25 2.93 2.13
H -2.30 -0.41 2.90
H -3.22 -0.36 1.39
H -1.45 -1.98 0.90
H -0.24 -0.98 1.69
H -1.69 -0.42 -0.91
H -0.34 -1.25 -2.62
H 1.88 -1.58 -3.64
H 3.92 -0.86 -2.44
H 3.73 0.20 -0.22
H 1.51 0.53 0.81

**C=C([SiH3])CO/C=C\N, C5H11NOSi**

Frequencies (harmonic, cm-1): 46, 52, 105, 125, 170, 226, 306, 311, 324, 358, 425, 549, 633, 654, 690, 717, 730, 754, 762, 881, 941, 948, 952, 974, 976, 982, 1059, 1077, 1141, 1203, 1214, 1307, 1332, 1394, 1426, 1452, 1494, 1649, 1656, 1743, 2238, 2242, 2264, 2991, 3075, 3133, 3188, 3221, 3229, 3556, 3660
Zero-point energy: 95.1 kcal/mol
Entropy at 298.15 K (vibrations below 60 cm^-1 counted as 60): 415.9 J/(mol K)
Rotational constants (GHz): 4.265, 0.763, 0.706

19
C5H11NOSi
C -0.98 -0.63 -0.99
C -1.15 0.54 -0.36
Si -2.36 1.79 -1.03
C -0.39 0.88 0.89
O 0.56 -0.09 1.29
C 1.73 -0.05 0.56
C 2.39 -1.19 0.33
N 1.89 -2.45 0.66
H -0.28 -1.38 -0.63
H -1.54 -0.87 -1.89
H -3.01 1.23 -2.23
H -1.67 3.04 -1.38
H -3.39 2.11 -0.02
H 0.10 1.85 0.77
H -1.09 0.98 1.73
H 2.08 0.92 0.24
H 3.33 -1.15 -0.20
H 1.18 -2.41 1.38
H 2.60 -3.12 0.89

**C1CCC[C@@H]2[C@@H](CC1)CC[C@@H]1OCC[C@@H]21, C14H24O**

Frequencies (harmonic, cm-1): 59, 84, 89, 120, 163, 199, 242, 254, 279, 296, 315, 331, 377, 396, 408, 442, 487, 513, 540, 547, 656, 682, 729, 776, 811, 819, 836, 869, 880, 889, 919, 950, 956, 969, 996, 1009, 1013, 1024, 1042, 1058, 1088, 1094, 1106, 1122, 1130, 1148, 1153, 1158, 1171, 1174, 1188, 1213, 1221, 1234, 1246, 1260, 1272, 1282, 1297, 1299, 1316, 1325, 1328, 1343, 1352, 1368, 1369, 1373, 1383, 1385, 1390, 1395, 1399, 1405, 1412, 1416, 1430, 1484, 1488, 1489, 1495, 1498, 1502, 1504, 1509, 1531, 1535, 2931, 2968, 2989, 2998, 3010, 3012, 3016, 3018, 3033, 3037, 3037, 3038, 3043, 3048, 3051, 3054, 3068, 3070, 3075, 3081, 3084, 3092, 3104, 3116
Zero-point energy: 227.7 kcal/mol
Entropy at 298.15 K (vibrations below 60 cm^-1 counted as 60): 475.0 J/(mol K)
Rotational constants (GHz): 1.129, 0.394, 0.315

39
C14H24O
C 2.74 1.55 -0.27
C 2.90 0.80 -1.59
C 1.70 -0.03 -2.05
C 1.02 -0.87 -0.95
C -0.29 -0.34 -0.37
C -0.23 1.01 0.40
C 0.23 2.20 -0.46
C 1.67 2.65 -0.24
C -1.59 1.35 1.03
C -2.18 0.26 1.92
C -2.24 -0.99 1.09
O -2.69 -2.14 1.80
C -2.20 -3.29 1.10
C -1.17 -2.79 0.07
C -0.87 -1.38 0.58
H 3.70 2.01 -0.02
H 2.54 0.84 0.53
H 3.75 0.13 -1.48
H 3.17 1.51 -2.37
H 0.96 0.59 -2.55
H 2.07 -0.71 -2.83
H 1.73 -1.05 -0.14
H 0.79 -1.85 -1.37
H -0.99 -0.20 -1.20
H 0.48 0.88 1.23
H -0.41 3.06 -0.22
H 0.04 1.99 -1.51
H 1.73 3.14 0.73
H 1.92 3.41 -0.99
H -2.30 1.57 0.22
H -1.48 2.28 1.60
H -3.16 0.54 2.29
H -1.54 0.08 2.79
H -2.91 -0.82 0.23
H -1.75 -3.95 1.84
H -3.03 -3.81 0.63
H -1.61 -2.74 -0.93
H -0.29 -3.44 0.03
H -0.22 -1.46 1.45